Computed electron affinities of radicals (gas phase, 298.15 K, ±2 kJ/mol):

{"radical": "N#CCC(C[NH])c1ccncc1", "anion": "N#CCC(C[NH-])c1ccncc1", "electron_affinity_kj_per_mol": 164}
{"radical": "COC(=O)[CH]C(C)(C)C(C)C", "anion": "COC(=O)[CH-]C(C)(C)C(C)C", "electron_affinity_kj_per_mol": 165}
{"radical": "N#C[CH]C(CN)c1ccncc1", "anion": "N#C[CH-]C(CN)c1ccncc1", "electron_affinity_kj_per_mol": 195}
{"radical": "CC(C)(C)CNS(=O)(=O)c1cccc([NH])c1", "anion": "CC(C)(C)CNS(=O)(=O)c1cccc([NH-])c1", "electron_affinity_kj_per_mol": 221}
{"radical": "CC(C)c1cc(C([O])C2CCSC2)cc(C(C)(C)Br)c1C(F)F", "anion": "CC(C)c1cc(C([O-])C2CCSC2)cc(C(C)(C)Br)c1C(F)F", "electron_affinity_kj_per_mol": 285}
{"radical": "CC(C)(C)C[N]S(=O)(=O)c1cccc(N)c1", "anion": "CC(C)(C)C[N-]S(=O)(=O)c1cccc(N)c1", "electron_affinity_kj_per_mol": 298}